Conformers of OOC/C=C/Cc1ccccc1, computed (isolated molecules, atoms numbered as in the SMILES, hydrogens last, machine-learned potential, ±0.1 kcal/mol):

conformer: shape, relative energy (kcal/mol)
- 1: H13-O1-O2-C3 91°; O1-O2-C3-C4 -71°; O2-C3-C4-C5 118°; C4-C5-C6-C7 3°; C5-C6-C7-C8 90°, 0.00
- 2: H13-O1-O2-C3 84°; O1-O2-C3-C4 -73°; O2-C3-C4-C5 108°; C4-C5-C6-C7 118°; C5-C6-C7-C8 94°, 0.03
- 3: H13-O1-O2-C3 -110°; O1-O2-C3-C4 71°; O2-C3-C4-C5 116°; C4-C5-C6-C7 5°; C5-C6-C7-C8 87°, 0.88
- 4: H13-O1-O2-C3 -115°; O1-O2-C3-C4 178°; O2-C3-C4-C5 117°; C4-C5-C6-C7 1°; C5-C6-C7-C8 88°, 0.92
- 5: H13-O1-O2-C3 116°; O1-O2-C3-C4 -178°; O2-C3-C4-C5 -117°; C4-C5-C6-C7 -121°; C5-C6-C7-C8 55°, 0.99